Bond strengths, computed (isolated molecules, 298.15 K, machine-learned potential, ±2 kJ/mol)

CC(C)OC(=O)Cc1ccc(C(F)(F)F)cc1:

bond: radicals formed | bond dissociation enthalpy (kJ/mol)
- C-C: [CH3] (methyl radical) + C[CH]OC(=O)Cc1ccc(C(F)(F)F)cc1 | 377.8
- C-O: C[CH]C (isopropyl radical) + [O]C(=O)Cc1ccc(C(F)(F)F)cc1 | 384.0
- C-O: CC(C)[O] + O=[C]Cc1ccc(C(F)(F)F)cc1 | 426.6
- C-C: CC(C)O[C]=O + [CH2]c1ccc(C(F)(F)F)cc1 | 335.2
- C-C: [CH2]C(=O)OC(C)C + FC(F)(F)c1cc[c]cc1 | 414.9
- C-C: CC(C)OC(=O)Cc1cc[c]cc1 + F[C](F)F | 463.7
- C-F: CC(C)OC(=O)Cc1ccc([C](F)F)cc1 + [F] (fluorine atom) | 499.1
- C-H: [CH2]C(C)OC(=O)Cc1ccc(C(F)(F)F)cc1 + [H] (hydrogen atom) | 431.3
- C-H: C[C](C)OC(=O)Cc1ccc(C(F)(F)F)cc1 + [H] (hydrogen atom) | 416.2
- C-H: CC(C)OC(=O)[CH]c1ccc(C(F)(F)F)cc1 + [H] (hydrogen atom) | 356.1
- C-H: CC(C)OC(=O)Cc1[c]cc(C(F)(F)F)cc1 + [H] (hydrogen atom) | 475.2
- C-H: CC(C)OC(=O)Cc1c[c]c(C(F)(F)F)cc1 + [H] (hydrogen atom) | 477.7

CC(C)OC(=O)Cc1ccc(F)cc1:

- C-C: [CH3] (methyl radical) + C[CH]OC(=O)Cc1ccc(F)cc1 | 377.1
- C-O: C[CH]C (isopropyl radical) + [O]C(=O)Cc1ccc(F)cc1 | 381.7
- C-O: CC(C)[O] + O=[C]Cc1ccc(F)cc1 | 425.8
- C-C: CC(C)O[C]=O + [CH2]c1ccc(F)cc1 | 336.0
- C-C: [CH2]C(=O)OC(C)C + Fc1cc[c]cc1 | 416.0
- C-F: CC(C)OC(=O)Cc1cc[c]cc1 + [F] (fluorine atom) | 529.6
- C-H: [CH2]C(C)OC(=O)Cc1ccc(F)cc1 + [H] (hydrogen atom) | 431.1
- C-H: C[C](C)OC(=O)Cc1ccc(F)cc1 + [H] (hydrogen atom) | 415.8
- C-H: CC(C)OC(=O)[CH]c1ccc(F)cc1 + [H] (hydrogen atom) | 352.6
- C-H: CC(C)OC(=O)Cc1[c]cc(F)cc1 + [H] (hydrogen atom) | 473.9
- C-H: CC(C)OC(=O)Cc1c[c]c(F)cc1 + [H] (hydrogen atom) | 481.7

CC(C)OC(=O)Cc1ccc(N)cc1:

- C-C: [CH3] (methyl radical) + C[CH]OC(=O)Cc1ccc(N)cc1 | 376.6
- C-O: C[CH]C (isopropyl radical) + Nc1ccc(CC([O])=O)cc1 | 378.2
- C-O: CC(C)[O] + Nc1ccc(C[C]=O)cc1 | 424.2
- C-C: CC(C)O[C]=O + [CH2]c1ccc(N)cc1 | 332.5
- C-C: [CH2]C(=O)OC(C)C + Nc1cc[c]cc1 | 416.8
- C-N: CC(C)OC(=O)Cc1cc[c]cc1 + [NH2] (amino radical) | 435.8
- C-H: [CH2]C(C)OC(=O)Cc1ccc(N)cc1 + [H] (hydrogen atom) | 431.3
- C-H: C[C](C)OC(=O)Cc1ccc(N)cc1 + [H] (hydrogen atom) | 415.5
- C-H: CC(C)OC(=O)[CH]c1ccc(N)cc1 + [H] (hydrogen atom) | 344.2
- C-H: CC(C)OC(=O)Cc1[c]cc(N)cc1 + [H] (hydrogen atom) | 472.1
- C-H: CC(C)OC(=O)Cc1c[c]c(N)cc1 + [H] (hydrogen atom) | 473.6
- N-H: CC(C)OC(=O)Cc1ccc([NH])cc1 + [H] (hydrogen atom) | 378.4

CC(C)OC(=O)Cc1ccc([N+](=O)[O-])cc1:

- C-C: [CH3] (methyl radical) + C[CH]OC(=O)Cc1ccc([N+](=O)[O-])cc1 | 378.0
- C-O: C[CH]C (isopropyl radical) + [O]C(=O)Cc1ccc([N+](=O)[O-])cc1 | 385.2
- C-O: CC(C)[O] + O=[C]Cc1ccc([N+](=O)[O-])cc1 | 427.0
- C-C: CC(C)O[C]=O + [CH2]c1ccc([N+](=O)[O-])cc1 | 332.2
- C-C: [CH2]C(=O)OC(C)C + O=[N+]([O-])c1cc[c]cc1 | 416.2
- C-H: [CH2]C(C)OC(=O)Cc1ccc([N+](=O)[O-])cc1 + [H] (hydrogen atom) | 432.7
- C-H: C[C](C)OC(=O)Cc1ccc([N+](=O)[O-])cc1 + [H] (hydrogen atom) | 416.5
- C-H: CC(C)OC(=O)[CH]c1ccc([N+](=O)[O-])cc1 + [H] (hydrogen atom) | 354.9
- C-H: CC(C)OC(=O)Cc1[c]cc([N+](=O)[O-])cc1 + [H] (hydrogen atom) | 476.2
- C-H: CC(C)OC(=O)Cc1c[c]c([N+](=O)[O-])cc1 + [H] (hydrogen atom) | 483.2
- C-N: CC(C)OC(=O)Cc1cc[c]cc1 + O=[N+][O-] | 309.2

CC(C)OC(=O)Cc1ccco1:

- C-C: [CH3] (methyl radical) + C[CH]OC(=O)Cc1ccco1 | 376.3
- C-O: C[CH]C (isopropyl radical) + [O]C(=O)Cc1ccco1 | 379.7
- C-O: CC(C)[O] + O=[C]Cc1ccco1 | 425.3
- C-C: CC(C)O[C]=O + [CH2]c1ccco1 | 317.7
- C-C: [CH2]C(=O)OC(C)C + [c]1ccco1 | 446.8
- C-H: [CH2]C(C)OC(=O)Cc1ccco1 + [H] (hydrogen atom) | 430.3
- C-H: C[C](C)OC(=O)Cc1ccco1 + [H] (hydrogen atom) | 416.2
- C-H: CC(C)OC(=O)[CH]c1ccco1 + [H] (hydrogen atom) | 330.9
- C-H: CC(C)OC(=O)Cc1[c]cco1 + [H] (hydrogen atom) | 502.0
- C-H: CC(C)OC(=O)Cc1c[c]co1 + [H] (hydrogen atom) | 501.5
- C-H: CC(C)OC(=O)Cc1cc[c]o1 + [H] (hydrogen atom) | 501.5

CC(C)OC(=O)Cc1cccs1:

- C-C: [CH3] (methyl radical) + C[CH]OC(=O)Cc1cccs1 | 378.1
- C-O: C[CH]C (isopropyl radical) + [O]C(=O)Cc1cccs1 | 381.5
- C-O: CC(C)[O] + O=[C]Cc1cccs1 | 425.1
- C-C: CC(C)O[C]=O + [CH2]c1cccs1 | 321.9
- C-C: [CH2]C(=O)OC(C)C + [c]1cccs1 | 431.5
- C-H: [CH2]C(C)OC(=O)Cc1cccs1 + [H] (hydrogen atom) | 431.3
- C-H: C[C](C)OC(=O)Cc1cccs1 + [H] (hydrogen atom) | 416.0
- C-H: CC(C)OC(=O)[CH]c1cccs1 + [H] (hydrogen atom) | 336.5
- C-H: CC(C)OC(=O)Cc1[c]ccs1 + [H] (hydrogen atom) | 483.9
- C-H: CC(C)OC(=O)Cc1c[c]cs1 + [H] (hydrogen atom) | 483.2
- C-H: CC(C)OC(=O)Cc1cc[c]s1 + [H] (hydrogen atom) | 491.8

CC(C)OC(=O)Cc1ccncc1:

- C-C: [CH3] (methyl radical) + C[CH]OC(=O)Cc1ccncc1 | 377.5
- C-O: C[CH]C (isopropyl radical) + [O]C(=O)Cc1ccncc1 | 383.8
- C-O: CC(C)[O] + O=[C]Cc1ccncc1 | 426.3
- C-C: CC(C)O[C]=O + [CH2]c1ccncc1 | 338.0
- C-C: [CH2]C(=O)OC(C)C + [c]1ccncc1 | 411.0
- C-H: [CH2]C(C)OC(=O)Cc1ccncc1 + [H] (hydrogen atom) | 432.1
- C-H: C[C](C)OC(=O)Cc1ccncc1 + [H] (hydrogen atom) | 416.2
- C-H: CC(C)OC(=O)[CH]c1ccncc1 + [H] (hydrogen atom) | 360.1
- C-H: CC(C)OC(=O)Cc1[c]cncc1 + [H] (hydrogen atom) | 474.9
- C-H: CC(C)OC(=O)Cc1c[c]ncc1 + [H] (hydrogen atom) | 448.9

CC(CBr)OC(=O)CCC#N:

- C-C: [CH3] (methyl radical) + N#CCCC(=O)O[CH]CBr | 365.0
- C-C: C[CH]OC(=O)CCC#N + [CH2]Br | 370.2
- C-Br: [CH2]C(C)OC(=O)CCC#N + [Br] (bromine atom) | 296.5
- C-O: C[CH]CBr + N#CCCC([O])=O | 369.5
- C-O: CC([O])CBr + N#CCC[C]=O | 424.8
- C-C: CC(CBr)O[C]=O + [CH2]CC#N | 394.5
- C-C: [CH2]C(=O)OC(C)CBr + [CH2]C#N | 331.5
- C-C: [CH2]CC(=O)OC(C)CBr + [C]#N | 503.3
- C-H: [CH2]C(CBr)OC(=O)CCC#N + [H] (hydrogen atom) | 432.4
- C-H: C[C](CBr)OC(=O)CCC#N + [H] (hydrogen atom) | 399.1
- C-H: CC([CH]Br)OC(=O)CCC#N + [H] (hydrogen atom) | 416.0
- C-H: CC(CBr)OC(=O)[CH]CC#N + [H] (hydrogen atom) | 402.5
- C-H: CC(CBr)OC(=O)C[CH]C#N + [H] (hydrogen atom) | 391.3